Computed positions (Å), displacements from the relaxed shape (Å), forces (meV/Å, ±9) and work on the way back, half of force times distance (meV), a distorted molecule. Atoms in the order of the SMILES, hydrogens last

C#CC[C@H]1C[C@H]1C1CC1

{"atoms": ["C", "C", "C", "C", "C", "C", "C", "C", "C", "H", "H", "H", "H", "H", "H", "H", "H", "H", "H", "H", "H"],
 "positions": [[1.088, -2.239, 2.509], [0.702, -2.049, 1.35], [0.366, -1.818, -0.023], [1.187, -0.727, -0.677], [0.564, 0.043, -1.805], [0.791, 0.677, -0.448], [-0.317, 1.094, 0.418], [-1.812, 0.957, 0.066], [-1.153, 2.306, 0.094], [1.342, -2.346, 3.521], [0.48, -2.739, -0.57], [-0.722, -1.579, -0.078], [2.223, -0.974, -0.782], [-0.482, -0.192, -2.108], [1.206, 0.362, -2.679], [1.622, 1.375, -0.456], [-0.081, 0.982, 1.45], [-2.443, 0.699, 0.828], [-2.036, 0.507, -0.911], [-0.971, 2.769, -0.88], [-1.442, 2.961, 0.885]],
 "displacements": [[0.019, -0.039, -0.013], [-0.031, -0.004, -0.025], [0.021, 0.015, -0.002], [0.03, 0.014, 0.002], [0.01, 0.0, 0.004], [0.007, -0.023, 0.024], [0.016, -0.004, -0.018], [-0.03, 0.03, -0.002], [0.018, 0.006, -0.004], [-0.019, -0.003, -0.011], [0.013, 0.029, 0.001], [-0.007, -0.001, -0.021], [0.007, -0.02, -0.04], [-0.021, 0.008, -0.022], [0.017, 0.031, -0.046], [-0.004, -0.006, -0.014], [0.033, 0.016, -0.037], [0.023, 0.04, -0.03], [-0.011, -0.009, -0.012], [0.008, -0.002, -0.024], [0.013, -0.009, -0.008]],
 "forces": [[-1105.0, 577.0, -3011.0], [1364.0, -507.0, 3498.0], [-1162.0, 328.0, -723.0], [-768.0, -799.0, -45.0], [-163.0, 313.0, -1460.0], [642.0, 828.0, -1161.0], [-1290.0, 267.0, 161.0], [2303.0, 70.0, -2152.0], [131.0, -317.0, -955.0], [162.0, -121.0, 492.0], [109.0, -441.0, -308.0], [724.0, 7.0, -36.0], [428.0, 92.0, 121.0], [983.0, 98.0, 394.0], [-772.0, -406.0, 1275.0], [-42.0, 15.0, 136.0], [-69.0, -95.0, 725.0], [-1467.0, -561.0, 1740.0], [40.0, 379.0, 569.0], [-77.0, -79.0, 446.0], [29.0, 356.0, 294.0]],
 "work": [[2.0], [64.0], [9.0], [17.0], [4.0], [21.0], [12.0], [31.0], [-2.0], [4.0], [6.0], [2.0], [2.0], [14.0], [42.0], [1.0], [15.0], [54.0], [5.0], [6.0], [3.0]]}

Sum of the work: 313 meV. Energy above the relaxed shape: 313 meV